# Conformers of C1CCC[C@]23CCCS[C@H]2CCN[C@@H]3CC1, computed (gas phase, atoms numbered as in the SMILES, hydrogens last, ±0.4 kJ/mol)

| conformer | shape | ΔE (kJ/mol) |
| --- | --- | --- |
| 1 | C4 on C5 axial; C14 on C5 equatorial; C11 on C10 axial; C4 on C5 equatorial; C6 on C5 axial; S9 on C10 equatorial; C15 on C14 axial | 0.0 |
| 2 | differs in other angles | 19.3 |
| 3 | differs in other angles | 24.5 |